Bond dissociation enthalpies (computed, gas phase, 298.15 K, from a machine-learned potential, ±0.5 kcal/mol):

CNc1ncsn1

bond: radicals formed | bond dissociation enthalpy (kcal/mol)
C-N: [CH3] + [NH]c1ncsn1 | 80.6
C-N: C[NH] + [c]1ncsn1 | 109.1
C-H: [CH2]Nc1ncsn1 + [H] | 92.6
N-H: C[N]c1ncsn1 + [H] | 96.0
C-H: CNc1n[c]sn1 + [H] | 112.5

CCc1cocc1CO

C-C: [CH3] + [CH2]c1cocc1CO | 78.3
C-C: [CH2]C + OCc1[c]coc1 | 110.0
C-C: CCc1[c]coc1 + [CH2]O | 106.4
C-O: [CH2]c1cocc1CC + [OH] | 82.3
C-H: [CH2]Cc1cocc1CO + [H] | 101.3
C-H: C[CH]c1cocc1CO + [H] | 88.1
C-H: CCc1[c]occ1CO + [H] | 119.7
C-H: CCc1co[c]c1CO + [H] | 119.3
C-H: CCc1cocc1[CH]O + [H] | 85.7
O-H: CCc1cocc1C[O] + [H] | 106.2

C#CCCC#C

C-C: [C]#C + C#CC[CH2] | 125.6
C-C: C#C[CH2] + C#C[CH2] | 67.5
C-H: [C]#CCCC#C + [H] | 133.4
C-H: C#C[CH]CC#C + [H] | 90.3

NCc1cc(S)no1

C-N: [NH2] + [CH2]c1cc(S)no1 | 73.1
C-C: [CH2]N + Sc1c[c]on1 | 103.9
C-S: NCc1c[c]no1 + [SH] | 91.8
N-H: [NH]Cc1cc(S)no1 + [H] | 100.7
C-H: N[CH]c1cc(S)no1 + [H] | 80.9
C-H: NCc1[c]c(S)no1 + [H] | 121.7
S-H: NCc1cc([S])no1 + [H] | 84.4

CCCNC(=O)CO

C-C: [CH3] + [CH2]CNC(=O)CO | 90.4
C-C: [CH2]C + [CH2]NC(=O)CO | 83.3
C-N: [CH2]CC + [NH]C(=O)CO | 97.3
C-N: CCC[NH] + O=[C]CO | 99.1
C-C: CCCN[C]=O + [CH2]O | 85.9
C-O: [CH2]C(=O)NCCC + [OH] | 92.1
C-H: [CH2]CCNC(=O)CO + [H] | 101.5
C-H: C[CH]CNC(=O)CO + [H] | 99.5
C-H: CC[CH]NC(=O)CO + [H] | 94.1
N-H: CCC[N]C(=O)CO + [H] | 107.7
C-H: CCCNC(=O)[CH]O + [H] | 85.0
O-H: CCCNC(=O)C[O] + [H] | 105.4

CSc1ccncn1

C-S: [CH3] + [S]c1ccncn1 | 77.5
C-S: C[S] + [c]1ccncn1 | 85.0
C-H: [CH2]Sc1ccncn1 + [H] | 95.2
C-H: CSc1[c]cncn1 + [H] | 114.5
C-H: CSc1c[c]ncn1 + [H] | 107.3
C-H: CSc1ccn[c]n1 + [H] | 108.5

CSCC=NCN(C)C

C-S: [CH3] + CN(C)CN=CC[S] | 74.9
C-S: C[S] + [CH2]C=NCN(C)C | 63.0
C-C: [CH2]SC + [CH]=NCN(C)C | 83.0
C-N: CSCC=[N] + [CH2]N(C)C | 69.3
C-N: [CH2]N=CCSC + C[N]C | 69.7
C-N: C[N]CN=CCSC + [CH3] | 80.4
C-H: [CH2]SCC=NCN(C)C + [H] | 94.0
C-H: CS[CH]C=NCN(C)C + [H] | 83.7
C-H: CSC[C]=NCN(C)C + [H] | 97.4
C-H: CSCC=N[CH]N(C)C + [H] | 76.7
C-H: [CH2]N(C)CN=CCSC + [H] | 92.0

O=CSc1ccccc1

C-S: [CH]=O + [S]c1ccccc1 | 66.4
C-S: O=C[S] + [c]1ccccc1 | 89.4
C-H: O=[C]Sc1ccccc1 + [H] | 87.0
C-H: O=CSc1[c]cccc1 + [H] | 113.6
C-H: O=CSc1c[c]ccc1 + [H] | 112.9
C-H: O=CSc1cc[c]cc1 + [H] | 113.0